**Enthalpies of homolysis of C=CCCCS, computed (gas phase, 298.15 K, from a machine-learned potential, ±0.4 kcal/mol)**

| bond | radicals formed | enthalpy of homolysis (kcal/mol) |
| --- | --- | --- |
| C-C | [CH]=C + [CH2]CCS | 100.6 |
| C-C | [CH2]C=C + [CH2]CS | 74.2 |
| C-C | [CH2]CC=C + [CH2]S | 83.9 |
| C-S | [CH2]CCC=C + [SH] | 75.3 |
| C-H | [CH]=CCCCS + [H] | 110.9 |
| C-H | C=[C]CCCS + [H] | 107.6 |
| C-H | C=C[CH]CCS + [H] | 85.7 |
| C-H | C=CC[CH]CS + [H] | 98.1 |
| C-H | C=CCC[CH]S + [H] | 94.5 |
| S-H | C=CCCC[S] + [H] | 86.8 |